**Bonds broken and formed, calculated (gas phase, 298.15 K, bond dissociation enthalpies in kcal/mol, ±0.6 kcal/mol)**

NCc1ccc(C(=O)O)o1 + C → CO + NCc1ccc(C=O)o1
Broken: O-C in NCc1ccc(C(=O)O)o1 108.4, C-H in C 104.7
Formed: O-C in CO 91.8, C-H in NCc1ccc(C=O)o1 90.9
ΔH = 213.1 - 182.7 = 30.4 kcal/mol

NCc1ccc(Cc2ccccc2)o1 + OO → NO + OCc1ccc(Cc2ccccc2)o1
Broken: N-C in NCc1ccc(Cc2ccccc2)o1 69.7, O-O in OO 50.1
Formed: N-O in NO 63.6, C-O in OCc1ccc(Cc2ccccc2)o1 77.1
ΔH = 119.8 - 140.7 = -20.9 kcal/mol